**Conformers (computed, gas phase, atoms numbered as in the SMILES, hydrogens last, from a machine-learned potential, ±0.1 kcal/mol)**

CC(=O)N[C@H]1CCC[C@@H](S(C)(=O)=O)C1

conformer: shape | relative energy (kcal/mol)
1: C1-C2-N4-C5 177°; C2-N4-C5-C6 163°; C8-C9-S10-C11 -174°; N4 on C5 equatorial; S10 on C9 equatorial | 0.00
2: C1-C2-N4-C5 -177°; C2-N4-C5-C6 77°; C8-C9-S10-C11 -63°; N4 on C5 equatorial; S10 on C9 equatorial | 0.75
3: C1-C2-N4-C5 -174°; C2-N4-C5-C6 87°; C8-C9-S10-C11 -172°; N4 on C5 equatorial; S10 on C9 equatorial | 0.96
4: C1-C2-N4-C5 175°; C2-N4-C5-C6 150°; C8-C9-S10-C11 -63°; N4 on C5 equatorial; S10 on C9 equatorial | 1.20
5: C1-C2-N4-C5 178°; C2-N4-C5-C6 -64°; C8-C9-S10-C11 65°; N4 on C5 equatorial; S10 on C9 equatorial | 1.78

C[Si](C)(C)c1c(/N=C\C2(C(F)F)CCC2)oc(F)c1C#N

1: C1-Si2-C5-C6 -2°; C5-C6-N7-C8 -151°; N7-C8-C9-C10 -96°; C8-C9-C10-F11 -175° | 0.00
2: C1-Si2-C5-C6 -121°; C5-C6-N7-C8 158°; N7-C8-C9-C10 92°; C8-C9-C10-F11 175° | 0.01
3: C1-Si2-C5-C6 -118°; C5-C6-N7-C8 -158°; N7-C8-C9-C10 -87°; C8-C9-C10-F11 -62° | 0.74
4: C1-Si2-C5-C6 -178°; C5-C6-N7-C8 -180°; N7-C8-C9-C10 -180°; C8-C9-C10-F11 59° | 2.48

NC(=O)/C=C\C(=O)CB(O)O

1: H12-N1-C2-O3 -180°; N1-C2-C4-C5 -178°; C4-C5-C6-O7 -109°; C5-C6-C8-B9 -137°; C6-C8-B9-O10 -30°; hydrogen bond O10-H···O7 1.99 Å | 0.00
2: H12-N1-C2-O3 -6°; N1-C2-C4-C5 -179°; C4-C5-C6-O7 111°; C5-C6-C8-B9 135°; C6-C8-B9-O10 -150°; hydrogen bond O11-H···O7 2.00 Å | 2.81
3: H12-N1-C2-O3 -165°; N1-C2-C4-C5 -55°; C4-C5-C6-O7 -35°; C5-C6-C8-B9 -83°; C6-C8-B9-O10 -11°; hydrogen bond N1-H···O10 2.19 Å | 6.94
4: H12-N1-C2-O3 -8°; N1-C2-C4-C5 -178°; C4-C5-C6-O7 103°; C5-C6-C8-B9 -74°; C6-C8-B9-O10 19° | 7.60

19
NC(=O)/C=C\C(=O)CB(O)O conformer 1, 0.00 kcal/mol
N -1.3023 -1.7777 -2.2694
C -0.9702 -0.9353 -1.2606
O -0.2988 -1.2878 -0.3056
C -1.4809 0.4522 -1.3979
C -1.1913 1.3780 -0.4824
C -0.3766 1.1447 0.7566
O -0.9534 1.1437 1.8297
C 1.1134 1.0328 0.6485
B 1.6885 -0.1558 1.5315
O 1.0939 -0.5599 2.6799
O 2.8610 -0.7236 1.1372
H -1.8499 -1.4789 -3.0518
H -0.9811 -2.7269 -2.2228
H -2.1106 0.6985 -2.2431
H -1.5993 2.3771 -0.5769
H 1.4361 0.9472 -0.3861
H 1.5248 1.9665 1.0489
H 0.2662 -0.0819 2.8160
H 3.1307 -1.4127 1.7483

19
NC(=O)/C=C\C(=O)CB(O)O conformer 2, 2.81 kcal/mol
N 2.3571 1.5685 -1.3995
C 1.3528 0.7733 -0.9524
O 0.2905 1.2208 -0.5548
C 1.6472 -0.6819 -0.9610
C 0.7388 -1.5749 -0.5636
C -0.6595 -1.2691 -0.1113
O -1.5757 -1.6179 -0.8337
C -0.8965 -0.6576 1.2357
B -1.9571 0.5382 1.1712
O -1.8999 1.5905 2.0341
O -3.0004 0.5014 0.3160
H 2.1776 2.5525 -1.4811
H 3.1825 1.1864 -1.8177
H 2.6116 -1.0162 -1.3214
H 0.9685 -2.6321 -0.6200
H -1.3402 -1.4448 1.8561
H 0.0431 -0.3601 1.6976
H -1.1104 1.5871 2.5723
H -2.9302 -0.2641 -0.2665

19
NC(=O)/C=C\C(=O)CB(O)O conformer 3, 6.94 kcal/mol
N -1.0405 1.8186 1.2311
C -2.1469 1.4528 0.5351
O -3.1238 2.1647 0.4006
C -2.1894 0.0488 0.0135
C -1.2877 -0.5625 -0.7619
C -0.0185 0.0547 -1.2415
O 0.0541 1.2335 -1.5206
C 1.1784 -0.8525 -1.2967
B 1.8879 -0.9632 0.1101
O 1.5010 -0.0952 1.0965
O 2.8518 -1.9109 0.2604
H -0.1877 1.2962 1.1203
H -0.9602 2.8013 1.4270
H -3.1001 -0.4727 0.2771
H -1.4670 -1.5883 -1.0610
H 1.8978 -0.4421 -2.0071
H 0.9076 -1.8549 -1.6312
H 1.9565 -0.1911 1.9345
H 3.2868 -1.9370 1.1136

19
NC(=O)/C=C\C(=O)CB(O)O conformer 4, 7.60 kcal/mol
N -2.6336 2.4849 0.4819
C -1.7283 1.4797 0.6353
O -0.8966 1.4820 1.5253
C -1.8134 0.4037 -0.3832
C -1.0265 -0.6730 -0.3393
C -0.0187 -0.9946 0.7314
O -0.3078 -1.8313 1.5583
C 1.3409 -0.3726 0.6371
B 2.2385 -1.0164 -0.4866
O 1.6289 -1.7320 -1.4812
O 3.5841 -0.8073 -0.4149
H -2.6783 3.1840 1.2004
H -3.3993 2.3999 -0.1578
H -2.5481 0.5012 -1.1728
H -1.1273 -1.4400 -1.0968
H 1.8337 -0.4646 1.6039
H 1.2341 0.6929 0.4220
H 2.2172 -2.1047 -2.1387
H 4.1005 -1.1916 -1.1242

C=Cc1cncc(CN)c1

1: C1-C2-C3-C4 177°; C6-C7-C8-N9 -140°; C7-C8-N9-H18 -175° | 0.00
2: C1-C2-C3-C4 -16°; C6-C7-C8-N9 -136°; C7-C8-N9-H18 -176° | 0.43
3: C1-C2-C3-C4 176°; C6-C7-C8-N9 -55°; C7-C8-N9-H18 178° | 0.69
4: C1-C2-C3-C4 19°; C6-C7-C8-N9 -94°; C7-C8-N9-H18 57° | 0.94
5: C1-C2-C3-C4 8°; C6-C7-C8-N9 -48°; C7-C8-N9-H18 176° | 1.21

C#CC[C@](N)(O)CCc1ccccc1

1: C2-C3-C4-N5 65°; C3-C4-N5-H18 -54°; C3-C4-O6-H20 54°; C3-C4-C7-C8 79°; C4-C7-C8-C9 -67° | 0.00
2: C2-C3-C4-N5 -67°; C3-C4-N5-H18 167°; C3-C4-O6-H20 80°; C3-C4-C7-C8 59°; C4-C7-C8-C9 176° | 0.34
3: C2-C3-C4-N5 -67°; C3-C4-N5-H18 -47°; C3-C4-O6-H20 164°; C3-C4-C7-C8 54°; C4-C7-C8-C9 176° | 0.53
4: C2-C3-C4-N5 -64°; C3-C4-N5-H18 166°; C3-C4-O6-H20 79°; C3-C4-C7-C8 75°; C4-C7-C8-C9 -66° | 0.92
5: C2-C3-C4-N5 -179°; C3-C4-N5-H18 57°; C3-C4-O6-H20 75°; C3-C4-C7-C8 -50°; C4-C7-C8-C9 -62° | 1.98

N#C[C@H](CCc1coc(N)c1O)n1nnc2c1CCS2

1: C2-C3-C4-C5 179°; C3-C4-C5-C6 75°; C4-C5-C6-C7 -123°; O8-C9-N10-H27 57°; C9-C11-O12-H29 -7° | 0.00
2: C2-C3-C4-C5 -47°; C3-C4-C5-C6 -58°; C4-C5-C6-C7 117°; O8-C9-N10-H27 -65°; C9-C11-O12-H29 -12° | 0.23
3: C2-C3-C4-C5 179°; C3-C4-C5-C6 76°; C4-C5-C6-C7 -122°; O8-C9-N10-H27 176°; C9-C11-O12-H29 -102° | 3.95
4: C2-C3-C4-C5 -173°; C3-C4-C5-C6 -29°; C4-C5-C6-C7 -59°; O8-C9-N10-H27 -65°; C9-C11-O12-H29 118°; hydrogen bond O12-H···N15 2.17 Å | 4.71
5: C2-C3-C4-C5 175°; C3-C4-C5-C6 -66°; C4-C5-C6-C7 105°; O8-C9-N10-H27 -163°; C9-C11-O12-H29 95° | 5.95